**Computed electron affinities of radicals (isolated molecules, 298.15 K, ±0.02 eV)**

radical: anion, electron affinity (eV)
[O]N=Cn1cc(S)nn1: [O-]N=Cn1cc(S)nn1, 2.648
ON=Cn1cc([S])nn1: ON=Cn1cc([S-])nn1, 2.621
[O]N=Cn1cccc1: [O-]N=Cn1cccc1, 2.016
[O]N=Cn1ccnn1: [O-]N=Cn1ccnn1, 2.530
[O]N=Cn1cncn1: [O-]N=Cn1cncn1, 2.510
[O]N=Cn1cnnc1O: [O-]N=Cn1cnnc1O, 2.877
[O]c1nncn1C=NO: [O-]c1nncn1C=NO, 3.072
[O]N=Cn1nccn1: [O-]N=Cn1nccn1, 2.098
[O]N=Cn1ncnn1: [O-]N=Cn1ncnn1, 2.474
[O]N=Cn1nnnc1F: [O-]N=Cn1nnnc1F, 2.866
ON=Cn1nnnc1[S]: ON=Cn1nnnc1[S-], 3.672
[O]NC#CC1CNC1: [O-]NC#CC1CNC1, 1.121
O[N]C#CC1CNC1: O[N-]C#CC1CNC1, 1.531
ONC#CC1C[N]C1: ONC#CC1C[N-]C1, 0.795
[O]NC#Cc1nnc(CCC2NCOC3CCCCC23)s1: [O-]NC#Cc1nnc(CCC2NCOC3CCCCC23)s1, 1.901
O[N]C#Cc1nnc(CCC2NCOC3CCCCC23)s1: O[N-]C#Cc1nnc(CCC2NCOC3CCCCC23)s1, 2.326
ONC#Cc1nnc(CCC2[N]COC3CCCCC23)s1: ONC#Cc1nnc(CCC2[N-]COC3CCCCC23)s1, 1.788